A relaxed molecule, calculated positions (Å). Atoms in the order of the SMILES, hydrogens last

atom x y z
C1 -0.045 -2.262 -3.264
S2 -1.762 -2.115 -2.748
O3 -1.940 -3.108 -1.655
C4 -1.619 -0.568 -1.914
C5 -1.688 0.746 -2.313
C6 -1.506 1.542 -1.148
C7 -1.354 0.672 -0.098
O8 -1.219 0.915 1.230
C9 0.062 0.878 1.751
C10 1.198 0.730 0.968
C11 2.444 0.712 1.589
C12 2.554 0.840 2.968
C13 1.401 0.990 3.735
C14 0.152 1.009 3.132
N15 -1.411 -0.607 -0.562
H16 0.582 -2.222 -2.376
H17 0.056 -3.223 -3.764
H18 0.187 -1.448 -3.947
H19 -1.849 1.095 -3.318
H20 -1.497 2.615 -1.078
H21 1.115 0.639 -0.105
H22 3.332 0.598 0.984
H23 3.524 0.824 3.441
H24 1.473 1.091 4.808
H25 -0.755 1.123 3.709
H26 -1.433 -1.462 -0.027

Bonds of each atom but hydrogen, with their lengths:
C1: S2 1.799, H16 1.088, H17 1.088, H18 1.088
S2: C1 1.799, O3 1.487, C4 1.763
O3: S2 1.487
C4: S2 1.763, C5 1.375, N15 1.368
C5: C4 1.375, C6 1.423, H19 1.076
C6: C5 1.423, C7 1.372, H20 1.075
C7: C6 1.372, O8 1.357, N15 1.362
O8: C7 1.357, C9 1.383
C9: O8 1.383, C10 1.388, C14 1.390
C10: C9 1.388, C11 1.392, H21 1.080
C11: C10 1.392, C12 1.389, H22 1.081
C12: C11 1.389, C13 1.393, H23 1.079
C13: C12 1.393, C14 1.387, H24 1.080
C14: C9 1.390, C13 1.387, H25 1.081
N15: C4 1.368, C7 1.362, H26 1.009

Double bond: S2=O3
Aromatic bonds: C4:C5, C4:N15, C5:C6, C6:C7, C7:N15, C9:C10, C9:C14, C10:C11, C11:C12, C12:C13, C13:C14

SMILES: C[S@@](=O)c1ccc(Oc2ccccc2)[nH]1